Computed acidities (gas phase, 298.15 K, machine-learned potential, ±1.9 kJ/mol)

CS(=O)(=O)CPCCO:

ion formed,atom,deprotonation enthalpy (kJ/mol)
CS(=O)(=O)[CH-]PCCO,C,1464.8
CS(=O)(=O)CPCC[O-],O,1492.0
[CH2-]S(=O)(=O)CPCCO,C,1506.1

CS(=O)(=O)PCCN:

ion formed,atom,deprotonation enthalpy (kJ/mol)
[CH2-]S(=O)(=O)PCCN,C,1513.9

CS(=O)CPBr:

ion formed,atom,deprotonation enthalpy (kJ/mol)
CS(=O)[CH-]PBr,C,1410.2

CS(=O)PCCC(=O)O:

ion formed,atom,deprotonation enthalpy (kJ/mol)
CS(=O)PCCC(=O)[O-],O,1384.0
[CH2-]S(=O)PCCC(=O)O,C,1476.2
CS(=O)PC[CH-]C(=O)O,C,1487.7

CSCPC(C)=O:

ion formed,atom,deprotonation enthalpy (kJ/mol)
[CH2-]C(=O)PCSC,C,1487.0

CSCPCCO:

ion formed,atom,deprotonation enthalpy (kJ/mol)
CSCPCC[O-],O,1521.5